Tautomers, calculated (isolated molecules, 298.15 K, machine-learned potential, ±0.9 kcal/mol)

| tautomer A | tautomer B | ΔH (A to B) (kcal/mol) | ΔG (A to B) (kcal/mol) |
| --- | --- | --- | --- |
| Cc1oc(NC2CCCC(C(C)(C)C)S2)nc1C=CN | Cc1oc(=NC2CCCC(C(C)(C)C)S2)[nH]c1C=CN | 9.4 | 9.5 |
| Cc1oc(NC2CCCC(C(C)(C)C)S2)nc1C=CN | Cc1oc(=NC2CCCC(C(C)(C)C)S2)[nH]c1CC=N | 13.7 | 13.5 |
| Cc1oc(NC2CCCC(C(C)(C)C)S2)nc1C=CN | Cc1oc(NC2CCCC(C(C)(C)C)S2)nc1CC=N | 4.9 | 4.4 |